# Bond strengths, calculated (gas phase, 298.15 K, some bonds left out, ±0.6 kcal/mol)

## Nc1ccc(Cc2ccccc2)cc1N

| bond | radicals formed | bond dissociation enthalpy (kcal/mol) |
| --- | --- | --- |
| C-H | Nc1[c]c(Cc2ccccc2)ccc1N + [H] | 113.3 |
| C-H | Nc1c[c]c(Cc2ccccc2)cc1N + [H] | 113.2 |
| C-H | Nc1ccc(Cc2[c]cccc2)cc1N + [H] | 112.9 |
| C-H | Nc1[c]cc(Cc2ccccc2)cc1N + [H] | 112.9 |
| C-H | Nc1ccc(Cc2cc[c]cc2)cc1N + [H] | 112.8 |
| C-H | Nc1ccc(Cc2c[c]ccc2)cc1N + [H] | 112.3 |
| C-N | Nc1[c]cc(Cc2ccccc2)cc1 + [NH2] | 105.1 |
| C-N | [NH2] + Nc1[c]ccc(Cc2ccccc2)c1 | 104.9 |
| C-C | Nc1c[c]ccc1N + [CH2]c1ccccc1 | 91.1 |
| C-C | [CH2]c1ccc(N)c(N)c1 + [c]1ccccc1 | 89.7 |
| N-H | [NH]c1cc(Cc2ccccc2)ccc1N + [H] | 84.3 |
| N-H | [NH]c1ccc(Cc2ccccc2)cc1N + [H] | 84.1 |
| C-H | Nc1ccc([CH]c2ccccc2)cc1N + [H] | 82.0 |

## Nc1ccc(S)cc1C1CC1

| bond | radicals formed | bond dissociation enthalpy (kcal/mol) |
| --- | --- | --- |
| C-C | Nc1[c]cc(S)cc1 + [CH]1CC1 | 113.9 |
| C-H | Nc1c[c]c(S)cc1C1CC1 + [H] | 113.3 |
| C-H | Nc1ccc(S)[c]c1C1CC1 + [H] | 113.1 |
| C-H | Nc1[c]cc(S)cc1C1CC1 + [H] | 113.0 |
| C-H | Nc1ccc(S)cc1C1[CH]C1 + [H] | 108.9 |
| C-N | [NH2] + Sc1cc[c]c(C2CC2)c1 | 104.6 |
| C-H | Nc1ccc(S)cc1[C]1CC1 + [H] | 97.0 |
| N-H | [NH]c1ccc(S)cc1C1CC1 + [H] | 89.5 |
| C-S | Nc1cc[c]cc1C1CC1 + [SH] | 88.5 |
| S-H | Nc1ccc([S])cc1C1CC1 + [H] | 76.2 |

## Nc1ccc(S)cc1N

| bond | radicals formed | bond dissociation enthalpy (kcal/mol) |
| --- | --- | --- |
| C-H | Nc1c[c]c(S)cc1N + [H] | 113.7 |
| C-H | Nc1[c]c(S)ccc1N + [H] | 113.6 |
| C-H | Nc1[c]cc(S)cc1N + [H] | 113.0 |
| C-N | [NH2] + Nc1[c]ccc(S)c1 | 105.2 |
| C-N | Nc1[c]cc(S)cc1 + [NH2] | 105.0 |
| C-S | Nc1c[c]ccc1N + [SH] | 88.1 |
| N-H | [NH]c1cc(S)ccc1N + [H] | 84.9 |
| N-H | [NH]c1ccc(S)cc1N + [H] | 83.3 |
| S-H | Nc1ccc([S])cc1N + [H] | 76.4 |

## O=Cc1cc(Br)ccc1S

| bond | radicals formed | bond dissociation enthalpy (kcal/mol) |
| --- | --- | --- |
| C-H | O=Cc1[c]c(Br)ccc1S + [H] | 114.4 |
| C-H | O=Cc1cc(Br)[c]cc1S + [H] | 114.2 |
| C-H | O=Cc1cc(Br)c[c]c1S + [H] | 113.7 |
| C-C | [CH]=O + Sc1[c]cc(Br)cc1 | 99.4 |
| C-H | O=[C]c1cc(Br)ccc1S + [H] | 91.7 |
| C-S | O=Cc1[c]ccc(Br)c1 + [SH] | 89.5 |
| S-H | O=Cc1cc(Br)ccc1[S] + [H] | 83.1 |
| C-Br | O=Cc1c[c]ccc1S + [Br] | 82.2 |

## O=Cc1ccc(C=O)c([N+](=O)[O-])c1

| bond | radicals formed | bond dissociation enthalpy (kcal/mol) |
| --- | --- | --- |
| C-H | O=Cc1[c]c([N+](=O)[O-])c(C=O)cc1 + [H] | 116.2 |
| C-H | O=Cc1c[c]c(C=O)c([N+](=O)[O-])c1 + [H] | 115.6 |
| C-H | O=Cc1[c]cc(C=O)c([N+](=O)[O-])c1 + [H] | 114.3 |
| C-C | [CH]=O + O=Cc1cc[c]cc1[N+](=O)[O-] | 97.8 |
| C-C | O=Cc1cc[c]c([N+](=O)[O-])c1 + [CH]=O | 95.2 |
| C-H | O=[C]c1ccc(C=O)c([N+](=O)[O-])c1 + [H] | 91.8 |
| C-N | O=Cc1[c]cc(C=O)cc1 + O=[N+][O-] | 67.2 |

## O=Cc1ccc(Cc2ccccc2)c(C=O)c1

| bond | radicals formed | bond dissociation enthalpy (kcal/mol) |
| --- | --- | --- |
| C-H | O=Cc1[c]c(C=O)c(Cc2ccccc2)cc1 + [H] | 113.6 |
| C-H | O=Cc1c[c]c(Cc2ccccc2)c(C=O)c1 + [H] | 113.0 |
| C-H | O=Cc1[c]cc(Cc2ccccc2)c(C=O)c1 + [H] | 112.8 |
| C-H | O=Cc1ccc(Cc2cc[c]cc2)c(C=O)c1 + [H] | 112.7 |
| C-H | O=Cc1ccc(Cc2c[c]ccc2)c(C=O)c1 + [H] | 112.5 |
| C-H | O=Cc1ccc(Cc2[c]cccc2)c(C=O)c1 + [H] | 112.2 |
| C-C | [CH]=O + O=Cc1c[c]ccc1Cc1ccccc1 | 99.2 |
| C-C | O=Cc1c[c]c(Cc2ccccc2)cc1 + [CH]=O | 97.6 |
| C-H | O=[C]c1ccc(Cc2ccccc2)c(C=O)c1 + [H] | 90.9 |
| C-C | O=Cc1[c]ccc(C=O)c1 + [CH2]c1ccccc1 | 90.8 |
| C-H | O=[C]c1cc(C=O)ccc1Cc1ccccc1 + [H] | 90.2 |
| C-C | [CH2]c1ccc(C=O)cc1C=O + [c]1ccccc1 | 89.1 |
| C-H | O=Cc1ccc([CH]c2ccccc2)c(C=O)c1 + [H] | 82.4 |

## O=Cc1ccc(S)cc1C1CC1

| bond | radicals formed | bond dissociation enthalpy (kcal/mol) |
| --- | --- | --- |
| C-H | O=Cc1[c]cc(S)cc1C1CC1 + [H] | 113.3 |
| C-H | O=Cc1c[c]c(S)cc1C1CC1 + [H] | 113.1 |
| C-H | O=Cc1ccc(S)[c]c1C1CC1 + [H] | 112.8 |
| C-C | O=Cc1[c]cc(S)cc1 + [CH]1CC1 | 111.6 |
| C-H | O=Cc1ccc(S)cc1C1[CH]C1 + [H] | 109.0 |
| C-C | [CH]=O + Sc1cc[c]c(C2CC2)c1 | 97.8 |
| C-H | O=Cc1ccc(S)cc1[C]1CC1 + [H] | 96.7 |
| C-H | O=[C]c1ccc(S)cc1C1CC1 + [H] | 89.1 |
| C-S | O=Cc1cc[c]cc1C1CC1 + [SH] | 88.3 |
| S-H | O=Cc1ccc([S])cc1C1CC1 + [H] | 81.6 |

## O=[N+]([O-])c1ccc(Cl)cc1-c1ccccc1

| bond | radicals formed | bond dissociation enthalpy (kcal/mol) |
| --- | --- | --- |
| C-C | O=[N+]([O-])c1[c]cc(Cl)cc1 + [c]1ccccc1 | 116.6 |
| C-H | O=[N+]([O-])c1[c]cc(Cl)cc1-c1ccccc1 + [H] | 115.5 |
| C-H | O=[N+]([O-])c1c[c]c(Cl)cc1-c1ccccc1 + [H] | 115.5 |
| C-H | O=[N+]([O-])c1ccc(Cl)[c]c1-c1ccccc1 + [H] | 115.2 |
| C-H | O=[N+]([O-])c1ccc(Cl)cc1-c1[c]cccc1 + [H] | 113.2 |
| C-H | O=[N+]([O-])c1ccc(Cl)cc1-c1cc[c]cc1 + [H] | 113.1 |
| C-H | O=[N+]([O-])c1ccc(Cl)cc1-c1c[c]ccc1 + [H] | 113.0 |
| C-Cl | O=[N+]([O-])c1cc[c]cc1-c1ccccc1 + [Cl] | 96.6 |
| C-N | O=[N+][O-] + Clc1cc[c]c(-c2ccccc2)c1 | 68.7 |